## Conformers (calculated, isolated molecules, atoms numbered as in the SMILES, hydrogens last, machine-learned potential, ±0.004 eV)

### CP(C)CC=C=C[Si](C)(C)C

conformer  shape                                                   relative energy (eV)
1          C1-P2-C4-C5 -56°; P2-C4-C5-C6 99°; C6-C7-Si8-C9 0°      0.000
2          C1-P2-C4-C5 -58°; P2-C4-C5-C6 106°; C6-C7-Si8-C9 -157°  0.010
3          C1-P2-C4-C5 75°; P2-C4-C5-C6 -107°; C6-C7-Si8-C9 60°    0.026
4          C1-P2-C4-C5 -56°; P2-C4-C5-C6 99°; C6-C7-Si8-C9 58°     0.031
5          C1-P2-C4-C5 69°; P2-C4-C5-C6 103°; C6-C7-Si8-C9 -61°    0.037

### C=Cc1ncccc1Cc1ccccc1

conformer  shape                                                     relative energy (eV)
1          C1-C2-C3-N4 -4°; C7-C8-C9-C10 -108°; C8-C9-C10-C11 -150°  0.000
2          C1-C2-C3-N4 6°; C7-C8-C9-C10 108°; C8-C9-C10-C11 142°     0.002
3          C1-C2-C3-N4 0°; C7-C8-C9-C10 0°; C8-C9-C10-C11 -89°       0.014
4          C1-C2-C3-N4 -4°; C7-C8-C9-C10 84°; C8-C9-C10-C11 52°      0.038
5          C1-C2-C3-N4 6°; C7-C8-C9-C10 -86°; C8-C9-C10-C11 -88°     0.060

### CC(=O)/C=C/C=N/B(O)O

conformer  shape                                                                                      relative energy (eV)
1          C1-C2-C4-C5 0°; C4-C5-C6-N7 179°; C6-N7-B8-O9 139°; N7-B8-O9-H17 1°; N7-B8-O10-H18 -177°   0.000
2          C1-C2-C4-C5 180°; C4-C5-C6-N7 180°; C6-N7-B8-O9 43°; N7-B8-O9-H17 177°; N7-B8-O10-H18 -2°  0.038
3          C1-C2-C4-C5 0°; C4-C5-C6-N7 180°; C6-N7-B8-O9 94°; N7-B8-O9-H17 -2°; N7-B8-O10-H18 2°      0.064

### CC(=O)/C=C/C=N\B(O)O

conformer  shape                                                                                      relative energy (eV)
1          C1-C2-C4-C5 0°; C4-C5-C6-N7 -178°; C6-N7-B8-O9 113°; N7-B8-O9-H17 1°; N7-B8-O10-H18 -172°  0.000
2          C1-C2-C4-C5 -179°; C4-C5-C6-N7 -180°; C6-N7-B8-O9 92°; N7-B8-O9-H17 -2°; N7-B8-O10-H18 2°  0.090
3          C1-C2-C4-C5 0°; C4-C5-C6-N7 180°; C6-N7-B8-O9 90°; N7-B8-O9-H17 172°; N7-B8-O10-H18 -173°  0.167

### CC(=O)/C=C\C=N/B(O)O

conformer  shape                                                                                         relative energy (eV)
1          C1-C2-C4-C5 -162°; C4-C5-C6-N7 -176°; C6-N7-B8-O9 -75°; N7-B8-O9-H17 -172°; N7-B8-O10-H18 0°  0.000
2          C1-C2-C4-C5 170°; C4-C5-C6-N7 178°; C6-N7-B8-O9 94°; N7-B8-O9-H17 -1°; N7-B8-O10-H18 2°       0.047

### CC(=O)/C=C\C=N\B(O)O

conformer  shape                                                                                        relative energy (eV)
1          C1-C2-C4-C5 165°; C4-C5-C6-N7 177°; C6-N7-B8-O9 -72°; N7-B8-O9-H17 -174°; N7-B8-O10-H18 -1°  0.000
2          C1-C2-C4-C5 116°; C4-C5-C6-N7 -34°; C6-N7-B8-O9 -98°; N7-B8-O9-H17 1°; N7-B8-O10-H18 174°    0.137
3          C1-C2-C4-C5 -6°; C4-C5-C6-N7 -179°; C6-N7-B8-O9 94°; N7-B8-O9-H17 -1°; N7-B8-O10-H18 1°      0.154